**Calculated geometry (isolated molecules, Å, at the energy minimum)**

19
C6H11NS
C 1.04 -0.48 -0.54
C -0.22 1.61 0.01
H 0.53 1.83 0.78
S 2.61 -0.13 0.33
C -1.25 -1.61 0.13
H 0.68 -1.81 1.17
C 0.15 -1.16 0.48
H -1.24 -0.59 2.10
C -1.04 -0.44 1.05
N -1.37 0.87 0.53
H -0.59 2.56 -0.38
H -1.62 -1.36 -0.85
C 0.41 0.79 -1.10
H -1.84 1.41 1.25
H 1.17 1.37 -1.62
H 1.27 -1.18 -1.34
H -1.58 -2.56 0.53
H -0.37 0.53 -1.82
H 3.26 0.36 -0.73

Structure: S[C@@H]1CCN[C@H]2C[C@@H]12

41
C14H22N4S
H 3.39 3.24 -2.97
H 0.04 -2.48 0.85
H -1.04 0.53 2.62
H 1.94 1.36 -2.56
C 2.80 1.42 -1.88
H 3.47 0.59 -2.11
H 1.17 -0.19 3.40
H -2.83 0.68 0.83
H 3.24 4.47 -0.67
C 3.49 2.80 -1.99
N 1.89 0.44 0.27
H -2.97 -3.27 -1.32
H 4.56 2.70 -1.76
N 2.81 3.61 -0.97
H -0.77 -0.10 0.16
N -3.57 -1.17 0.07
C -0.96 -2.20 0.50
H -0.65 -3.54 -1.12
H -0.99 -1.18 2.99
C -0.64 -0.42 2.28
H -3.09 -0.62 1.99
H -4.05 -1.13 -1.95
H 1.35 -1.28 2.04
C 2.36 2.76 0.01
C 1.46 0.76 1.52
C -2.73 -0.40 0.98
H -2.25 -2.51 -2.74
C 2.32 1.43 -0.46
C -1.24 -0.75 0.91
H -2.56 -0.27 -1.58
C 1.52 2.07 1.97
H -1.67 -2.85 1.00
S 0.15 -1.48 -1.99
H -4.52 -0.85 0.16
H 1.01 -1.15 -1.02
C -1.00 -2.52 -1.00
C -2.37 -2.42 -1.66
N 1.98 3.10 1.23
C -3.15 -1.16 -1.33
C 0.89 -0.34 2.36
H 1.21 2.31 2.97

Structure: S[C@@H]1CCNC[C@@H](CCc2cnc3c(n2)CCN3)C1

47
C15H28O2S2
C -2.82 -1.71 3.38
H 1.14 0.89 -4.64
H -0.75 1.80 2.67
H -2.29 -3.27 1.68
H 3.52 -0.63 -0.19
S -1.19 -0.95 3.16
H 4.28 0.93 -0.30
H -4.31 0.09 1.95
H 2.00 1.24 0.25
C 1.64 0.57 -3.73
H -0.06 -1.45 0.64
C 0.57 0.36 -2.67
C -1.30 0.01 1.61
H -2.78 3.10 2.24
H 2.81 -1.78 -2.25
H -2.61 -2.44 4.16
C 1.03 0.08 -1.25
H -0.12 -0.43 -2.97
H -3.43 1.83 1.20
O -3.40 1.45 3.23
H 1.87 -1.45 -4.43
H 2.29 1.40 -3.44
H 3.15 -0.36 -4.90
H -5.31 0.72 3.26
C -3.94 -0.80 3.88
C 3.58 0.27 -0.80
C 3.40 -1.18 -2.94
H 4.11 -1.87 -3.40
C 4.17 -0.11 -2.16
H 2.23 1.88 -1.36
C -2.80 2.02 2.08
S -3.43 -2.62 1.92
C -1.39 1.51 1.83
C 2.51 -0.64 -4.06
C -4.30 0.38 3.00
C -0.07 -0.37 0.80
H -3.66 -0.42 4.86
H 5.18 -0.48 -1.97
H -2.18 -0.36 1.07
C 2.21 0.95 -0.78
H -0.03 1.28 -2.60
H 1.31 -0.98 -1.14
H 0.83 -0.11 1.36
O -0.12 0.31 -0.43
H -4.83 -1.42 4.02
H 4.30 0.78 -2.78
H -1.02 2.01 0.94

Structure: S[C@@H]1CCOCC[C@@H](COC2CCCCCCC2)S1

12
C3H6OS2
H -1.01 0.23 -1.70
C 0.34 0.88 -0.12
O 0.80 -1.33 0.51
H 0.62 0.09 1.90
H 0.64 0.57 -2.26
H 1.38 1.19 -0.09
S 0.49 -1.56 -1.13
H -1.50 -1.40 2.12
S -1.65 -0.41 1.24
C 0.14 -0.17 0.96
H -0.30 1.75 0.02
C 0.04 0.17 -1.45

Structure: S[C@@H]1CCSO1